Enthalpies of isomers of C9H16OSSi, computed (isolated molecules, 298.15 K, ±0.5 kcal/mol):

{"isomer": "C[Si](C)(C)[C@@H](CO)c1cccs1", "enthalpy_above_the_lowest_of_these_kcal_per_mol": 0.0}
{"isomer": "C[Si](C)(C)[C@@H](O)Cc1cccs1", "enthalpy_above_the_lowest_of_these_kcal_per_mol": 2.5}
{"isomer": "CCc1csc([Si](C)(C)CO)c1", "enthalpy_above_the_lowest_of_these_kcal_per_mol": 3.5}
{"isomer": "COCc1ccc([Si](C)(C)C)s1", "enthalpy_above_the_lowest_of_these_kcal_per_mol": 7.0}
{"isomer": "C=C/C=C(\\C(=O)SC)[Si](C)(C)C", "enthalpy_above_the_lowest_of_these_kcal_per_mol": 12.1}
{"isomer": "C[Si](C)(C)COCc1cccs1", "enthalpy_above_the_lowest_of_these_kcal_per_mol": 13.4}
{"isomer": "CC#CCC(=O)SC[Si](C)(C)C", "enthalpy_above_the_lowest_of_these_kcal_per_mol": 25.7}
{"isomer": "C=C[C@@H](C=O)S/C=C/[Si](C)(C)C", "enthalpy_above_the_lowest_of_these_kcal_per_mol": 29.8}